Molecules relaxed and distorted, calculated positions (Å). Atoms in the order of the SMILES, hydrogens last

CS(=O)(=O)/C=C/C=C/C=C/c1ccc(F)cc1:

Relaxed:
| atom | x (Å) | y (Å) | z (Å) |
| --- | --- | --- | --- |
| C1 | 3.564 | 1.051 | 5.200 |
| S2 | 2.812 | 2.314 | 4.222 |
| O3 | 2.274 | 3.291 | 5.123 |
| O4 | 3.750 | 2.701 | 3.208 |
| C5 | 1.470 | 1.496 | 3.455 |
| C6 | 1.474 | 1.288 | 2.130 |
| C7 | 0.389 | 0.672 | 1.407 |
| C8 | 0.433 | 0.477 | 0.072 |
| C9 | -0.621 | -0.147 | -0.686 |
| C10 | -0.536 | -0.347 | -2.015 |
| C11 | -1.532 | -0.986 | -2.871 |
| C12 | -2.744 | -1.495 | -2.385 |
| C13 | -3.658 | -2.100 | -3.234 |
| C14 | -3.353 | -2.193 | -4.583 |
| F15 | -4.237 | -2.778 | -5.404 |
| C16 | -2.172 | -1.706 | -5.106 |
| C17 | -1.268 | -1.103 | -4.239 |
| H18 | 2.832 | 0.660 | 5.901 |
| H19 | 4.376 | 1.535 | 5.739 |
| H20 | 3.946 | 0.273 | 4.546 |
| H21 | 0.647 | 1.237 | 4.107 |
| H22 | 2.343 | 1.612 | 1.568 |
| H23 | -0.484 | 0.357 | 1.968 |
| H24 | 1.313 | 0.802 | -0.475 |
| H25 | -1.499 | -0.464 | -0.134 |
| H26 | 0.363 | -0.011 | -2.520 |
| H27 | -2.981 | -1.424 | -1.334 |
| H28 | -4.593 | -2.496 | -2.870 |
| H29 | -1.972 | -1.799 | -6.163 |
| H30 | -0.337 | -0.714 | -4.631 |

0.550 eV higher:
| atom | x (Å) | y (Å) | z (Å) |
| --- | --- | --- | --- |
| C1 | 3.564 | 1.051 | 5.200 |
| S2 | 2.812 | 2.314 | 4.222 |
| O3 | 2.274 | 3.291 | 5.123 |
| O4 | 3.750 | 2.701 | 3.208 |
| C5 | 1.470 | 1.496 | 3.455 |
| C6 | 1.474 | 1.288 | 2.130 |
| C7 | 0.389 | 0.672 | 1.407 |
| C8 | 0.433 | 0.477 | 0.072 |
| C9 | -0.621 | -0.147 | -0.686 |
| C10 | -0.536 | -0.347 | -2.015 |
| C11 | -1.532 | -0.986 | -2.871 |
| C12 | -2.744 | -1.495 | -2.385 |
| C13 | -3.658 | -2.100 | -3.234 |
| C14 | -3.353 | -2.193 | -4.583 |
| F15 | -4.237 | -2.778 | -5.404 |
| C16 | -2.172 | -1.706 | -5.106 |
| C17 | -1.268 | -1.103 | -4.239 |
| H18 | 2.832 | 0.660 | 5.901 |
| H19 | 4.376 | 1.535 | 5.739 |
| H20 | 3.946 | 0.273 | 4.546 |
| H21 | 0.647 | 1.237 | 4.107 |
| H22 | 2.517 | 1.676 | 1.456 |
| H23 | -0.484 | 0.357 | 1.968 |
| H24 | 1.313 | 0.802 | -0.475 |
| H25 | -1.499 | -0.464 | -0.134 |
| H26 | 0.363 | -0.011 | -2.520 |
| H27 | -2.981 | -1.424 | -1.334 |
| H28 | -4.593 | -2.496 | -2.870 |
| H29 | -1.972 | -1.799 | -6.163 |
| H30 | -0.337 | -0.714 | -4.631 |

C=C[C@@H](O/C=C\CC#N)C(=O)O:

Relaxed:
| atom | x (Å) | y (Å) | z (Å) |
| --- | --- | --- | --- |
| C1 | -3.420 | -0.907 | 0.807 |
| C2 | -2.155 | -0.515 | 0.936 |
| C3 | -1.221 | -0.400 | -0.225 |
| O4 | -0.573 | 0.862 | -0.142 |
| C5 | 0.228 | 1.120 | -1.222 |
| C6 | 1.496 | 1.494 | -1.081 |
| C7 | 2.175 | 1.588 | 0.256 |
| C8 | 3.225 | 0.573 | 0.387 |
| N9 | 4.036 | -0.244 | 0.478 |
| C10 | -0.199 | -1.534 | -0.194 |
| O11 | -0.273 | -2.520 | -0.875 |
| O12 | 0.773 | -1.300 | 0.700 |
| H13 | -4.064 | -1.008 | 1.668 |
| H14 | -3.838 | -1.143 | -0.161 |
| H15 | -1.729 | -0.283 | 1.904 |
| H16 | -1.763 | -0.499 | -1.168 |
| H17 | -0.246 | 1.019 | -2.193 |
| H18 | 2.065 | 1.726 | -1.968 |
| H19 | 2.630 | 2.570 | 0.396 |
| H20 | 1.451 | 1.430 | 1.051 |
| H21 | 1.403 | -2.031 | 0.644 |

0.831 eV higher:
| atom | x (Å) | y (Å) | z (Å) |
| --- | --- | --- | --- |
| C1 | -3.420 | -0.907 | 0.807 |
| C2 | -2.155 | -0.515 | 0.936 |
| C3 | -1.221 | -0.400 | -0.225 |
| O4 | -0.573 | 0.862 | -0.142 |
| C5 | 0.228 | 1.120 | -1.222 |
| C6 | 1.496 | 1.494 | -1.081 |
| C7 | 2.175 | 1.588 | 0.256 |
| C8 | 3.225 | 0.573 | 0.387 |
| N9 | 4.036 | -0.244 | 0.478 |
| C10 | -0.199 | -1.534 | -0.194 |
| O11 | -0.273 | -2.520 | -0.875 |
| O12 | 0.647 | -1.153 | 0.712 |
| H13 | -4.064 | -1.008 | 1.668 |
| H14 | -3.838 | -1.143 | -0.161 |
| H15 | -1.729 | -0.283 | 1.904 |
| H16 | -1.763 | -0.499 | -1.168 |
| H17 | -0.246 | 1.019 | -2.193 |
| H18 | 2.065 | 1.726 | -1.968 |
| H19 | 2.630 | 2.570 | 0.396 |
| H20 | 1.451 | 1.430 | 1.051 |
| H21 | 1.403 | -2.031 | 0.644 |

CC(=O)OCCc1ccc(F)cc1:

1.292 eV higher:
| atom | x (Å) | y (Å) | z (Å) |
| --- | --- | --- | --- |
| C1 | -2.658 | 3.242 | 1.708 |
| C2 | -2.127 | 2.092 | 0.886 |
| O3 | -2.539 | 1.735 | -0.147 |
| O4 | -1.429 | 1.353 | 1.726 |
| C5 | -0.802 | 0.216 | 1.030 |
| C6 | 0.468 | 0.636 | 0.121 |
| C7 | 0.984 | -0.611 | -0.530 |
| C8 | 2.127 | -1.253 | 0.029 |
| C9 | 2.608 | -2.342 | -0.488 |
| C10 | 2.039 | -2.916 | -1.638 |
| F11 | 2.560 | -3.989 | -2.181 |
| C12 | 0.993 | -2.341 | -2.201 |
| C13 | 0.484 | -1.169 | -1.711 |
| H14 | -1.798 | 3.975 | 1.958 |
| H15 | -3.379 | 3.780 | 1.031 |
| H16 | -3.174 | 2.908 | 2.605 |
| H17 | -0.381 | -0.420 | 1.854 |
| H18 | -1.544 | -0.296 | 0.493 |
| H19 | 0.013 | 1.282 | -0.649 |
| H20 | 1.106 | 1.139 | 0.699 |
| H21 | 2.613 | -0.806 | 0.897 |
| H22 | 3.445 | -2.891 | -0.083 |
| H23 | 0.613 | -2.749 | -3.114 |
| H24 | -0.317 | -0.668 | -2.201 |

Relaxed:
| atom | x (Å) | y (Å) | z (Å) |
| --- | --- | --- | --- |
| C1 | -2.683 | 3.261 | 1.707 |
| C2 | -2.179 | 2.072 | 0.947 |
| O3 | -2.508 | 1.768 | -0.171 |
| O4 | -1.294 | 1.371 | 1.680 |
| C5 | -0.730 | 0.220 | 1.031 |
| C6 | 0.417 | 0.615 | 0.115 |
| C7 | 1.018 | -0.603 | -0.529 |
| C8 | 2.110 | -1.253 | 0.045 |
| C9 | 2.643 | -2.404 | -0.525 |
| C10 | 2.061 | -2.896 | -1.679 |
| F11 | 2.571 | -4.006 | -2.240 |
| C12 | 0.975 | -2.284 | -2.277 |
| C13 | 0.458 | -1.135 | -1.691 |
| H14 | -1.849 | 3.915 | 1.955 |
| H15 | -3.407 | 3.794 | 1.102 |
| H16 | -3.137 | 2.938 | 2.642 |
| H17 | -0.378 | -0.416 | 1.839 |
| H18 | -1.508 | -0.296 | 0.473 |
| H19 | 0.038 | 1.295 | -0.647 |
| H20 | 1.170 | 1.147 | 0.699 |
| H21 | 2.556 | -0.853 | 0.946 |
| H22 | 3.492 | -2.912 | -0.093 |
| H23 | 0.555 | -2.701 | -3.180 |
| H24 | -0.390 | -0.639 | -2.147 |

C=C[C@@H](O/C=C/[S@@](C)=O)c1ccncc1:

0.321 eV higher:
| atom | x (Å) | y (Å) | z (Å) |
| --- | --- | --- | --- |
| C1 | -2.661 | -1.841 | 2.269 |
| C2 | -1.432 | -1.911 | 1.766 |
| C3 | -0.679 | -0.827 | 1.133 |
| O4 | 0.476 | -0.546 | 1.870 |
| C5 | 1.129 | 0.612 | 1.664 |
| C6 | 0.816 | 1.596 | 0.813 |
| S7 | 1.847 | 3.024 | 0.819 |
| C8 | 2.171 | 3.032 | -0.948 |
| O9 | 0.997 | 4.209 | 1.078 |
| C10 | -0.479 | -0.988 | -0.324 |
| C11 | -1.427 | -0.639 | -1.276 |
| C12 | -1.173 | -0.919 | -2.613 |
| N13 | -0.059 | -1.514 | -3.048 |
| C14 | 0.842 | -1.848 | -2.121 |
| C15 | 0.683 | -1.612 | -0.761 |
| H16 | -3.146 | -2.712 | 2.686 |
| H17 | -3.213 | -0.911 | 2.276 |
| H18 | -0.879 | -2.842 | 1.760 |
| H19 | -1.366 | 0.154 | 1.258 |
| H20 | 2.003 | 0.682 | 2.298 |
| H21 | -0.039 | 1.605 | 0.152 |
| H22 | 2.780 | 3.909 | -1.154 |
| H23 | 2.701 | 2.123 | -1.225 |
| H24 | 1.220 | 3.107 | -1.473 |
| H25 | -2.351 | -0.153 | -0.990 |
| H26 | -1.896 | -0.650 | -3.373 |
| H27 | 1.739 | -2.331 | -2.486 |
| H28 | 1.456 | -1.897 | -0.061 |

Relaxed:
| atom | x (Å) | y (Å) | z (Å) |
| --- | --- | --- | --- |
| C1 | -2.661 | -1.841 | 2.269 |
| C2 | -1.432 | -1.911 | 1.766 |
| C3 | -0.742 | -0.737 | 1.144 |
| O4 | 0.476 | -0.546 | 1.870 |
| C5 | 1.129 | 0.612 | 1.664 |
| C6 | 0.816 | 1.596 | 0.813 |
| S7 | 1.847 | 3.024 | 0.819 |
| C8 | 2.171 | 3.032 | -0.948 |
| O9 | 0.997 | 4.209 | 1.078 |
| C10 | -0.479 | -0.988 | -0.324 |
| C11 | -1.427 | -0.639 | -1.276 |
| C12 | -1.173 | -0.919 | -2.613 |
| N13 | -0.059 | -1.514 | -3.048 |
| C14 | 0.842 | -1.848 | -2.121 |
| C15 | 0.683 | -1.612 | -0.761 |
| H16 | -3.146 | -2.712 | 2.686 |
| H17 | -3.213 | -0.911 | 2.276 |
| H18 | -0.879 | -2.842 | 1.760 |
| H19 | -1.366 | 0.154 | 1.258 |
| H20 | 2.003 | 0.682 | 2.298 |
| H21 | -0.039 | 1.605 | 0.152 |
| H22 | 2.780 | 3.909 | -1.154 |
| H23 | 2.701 | 2.123 | -1.225 |
| H24 | 1.220 | 3.107 | -1.473 |
| H25 | -2.351 | -0.153 | -0.990 |
| H26 | -1.896 | -0.650 | -3.373 |
| H27 | 1.739 | -2.331 | -2.486 |
| H28 | 1.456 | -1.897 | -0.061 |

O=CC1CCN([N+](=O)[O-])CC1:

4.354 eV higher:
| atom | x (Å) | y (Å) | z (Å) |
| --- | --- | --- | --- |
| O1 | 1.475 | -3.212 | -0.733 |
| C2 | 1.591 | -1.916 | -1.106 |
| C3 | 0.705 | -0.898 | -0.891 |
| C4 | -0.687 | -1.206 | -0.110 |
| C5 | -1.522 | -0.124 | 0.077 |
| N6 | -0.911 | 0.925 | 0.927 |
| N7 | -1.643 | 2.004 | 1.301 |
| O8 | -2.679 | 1.772 | 1.459 |
| O9 | -1.034 | 2.898 | 1.657 |
| C10 | 0.472 | 1.286 | 0.309 |
| C11 | 1.417 | 0.165 | 0.031 |
| H12 | 2.646 | -1.751 | -1.494 |
| H13 | 0.523 | -0.411 | -1.899 |
| H14 | -0.476 | -1.829 | 0.927 |
| H15 | -1.213 | -1.942 | -0.793 |
| H16 | -1.863 | 0.359 | -0.825 |
| H17 | -2.372 | -0.416 | 0.856 |
| H18 | 0.267 | 1.886 | -0.703 |
| H19 | 0.970 | 2.094 | 0.831 |
| H20 | 1.752 | -0.310 | 1.012 |
| H21 | 2.235 | 0.508 | -0.557 |

Relaxed:
| atom | x (Å) | y (Å) | z (Å) |
| --- | --- | --- | --- |
| O1 | 1.362 | -3.185 | -0.776 |
| C2 | 1.612 | -2.043 | -1.073 |
| C3 | 0.687 | -0.880 | -0.829 |
| C4 | -0.600 | -1.288 | -0.137 |
| C5 | -1.496 | -0.087 | 0.109 |
| N6 | -0.751 | 0.933 | 0.849 |
| N7 | -1.547 | 1.970 | 1.333 |
| O8 | -2.730 | 1.731 | 1.503 |
| O9 | -0.991 | 3.024 | 1.594 |
| C10 | 0.492 | 1.388 | 0.231 |
| C11 | 1.400 | 0.192 | -0.005 |
| H12 | 2.577 | -1.785 | -1.548 |
| H13 | 0.464 | -0.451 | -1.816 |
| H14 | -0.359 | -1.767 | 0.813 |
| H15 | -1.143 | -2.019 | -0.735 |
| H16 | -1.850 | 0.332 | -0.841 |
| H17 | -2.361 | -0.366 | 0.698 |
| H18 | 0.274 | 1.894 | -0.718 |
| H19 | 0.961 | 2.103 | 0.896 |
| H20 | 1.693 | -0.229 | 0.958 |
| H21 | 2.304 | 0.537 | -0.508 |

O=C(O)C[C@@H]1O[C@@H]1c1ccco1:

9.601 eV higher:
| atom | x (Å) | y (Å) | z (Å) |
| --- | --- | --- | --- |
| O1 | -0.692 | 0.464 | 2.972 |
| C2 | -0.644 | -0.545 | 2.432 |
| O3 | 0.265 | -1.679 | 2.959 |
| C4 | -1.062 | -1.058 | 1.169 |
| C5 | -1.735 | 0.094 | 0.398 |
| O6 | -2.180 | -0.087 | -0.809 |
| C7 | -1.040 | 0.945 | -0.682 |
| C8 | 0.225 | 0.596 | -1.092 |
| C9 | 0.795 | -0.323 | -1.698 |
| C10 | 2.091 | 0.122 | -2.008 |
| C11 | 2.414 | 1.365 | -1.324 |
| O12 | 1.046 | 1.755 | -0.979 |
| H13 | 0.608 | -1.487 | 3.510 |
| H14 | -1.374 | -1.959 | 1.238 |
| H15 | -0.209 | -1.285 | 0.487 |
| H16 | -2.630 | 0.369 | 0.953 |
| H17 | -1.722 | 1.951 | -0.616 |
| H18 | 0.320 | -1.360 | -2.260 |
| H19 | 2.849 | -0.474 | -2.600 |
| H20 | 3.196 | 2.170 | -1.394 |

Relaxed:
| atom | x (Å) | y (Å) | z (Å) |
| --- | --- | --- | --- |
| O1 | -0.728 | 0.391 | 2.933 |
| C2 | -0.514 | -0.659 | 2.388 |
| O3 | 0.222 | -1.638 | 2.949 |
| C4 | -1.017 | -1.059 | 1.030 |
| C5 | -1.782 | 0.053 | 0.382 |
| O6 | -2.108 | -0.135 | -0.997 |
| C7 | -1.197 | 0.910 | -0.659 |
| C8 | 0.172 | 0.729 | -1.162 |
| C9 | 0.773 | -0.246 | -1.890 |
| C10 | 2.129 | 0.178 | -2.071 |
| C11 | 2.239 | 1.371 | -1.442 |
| O12 | 1.051 | 1.728 | -0.881 |
| H13 | 0.500 | -1.307 | 3.813 |
| H14 | -1.651 | -1.940 | 1.146 |
| H15 | -0.169 | -1.360 | 0.415 |
| H16 | -2.583 | 0.480 | 0.973 |
| H17 | -1.593 | 1.914 | -0.761 |
| H18 | 0.296 | -1.135 | -2.262 |
| H19 | 2.912 | -0.336 | -2.600 |
| H20 | 3.048 | 2.064 | -1.304 |